Calculated acidities (isolated molecules, 298.15 K, from a machine-learned potential, ±0.5 kcal/mol)

O=C(O)CCC(O)c1ccccc1

{"ion_formed": "O=C([O-])CCC(O)c1ccccc1", "atom": "O", "deprotonation_enthalpy_kcal_per_mol": 332.3}
{"ion_formed": "O=C(O)[CH-]CC(O)c1ccccc1", "atom": "C", "deprotonation_enthalpy_kcal_per_mol": 355.0}
{"ion_formed": "O=C(O)CCC([O-])c1ccccc1", "atom": "O", "deprotonation_enthalpy_kcal_per_mol": 362.5}

C#CCN=CCC(C)C

{"ion_formed": "[C-]#CCN=CCC(C)C", "atom": "C", "deprotonation_enthalpy_kcal_per_mol": 372.1}

C#CC1CC(=O)N(N(C)C)C1

{"ion_formed": "C#CC1[CH-]C(=O)N(N(C)C)C1", "atom": "C", "deprotonation_enthalpy_kcal_per_mol": 366.5}
{"ion_formed": "[C-]#CC1CC(=O)N(N(C)C)C1", "atom": "C", "deprotonation_enthalpy_kcal_per_mol": 371.6}

O=C(O)c1c[nH]c(S)n1

{"ion_formed": "O=C(O)c1c[nH]c([S-])n1", "atom": "S", "deprotonation_enthalpy_kcal_per_mol": 319.6}
{"ion_formed": "O=C(O)c1c[n-]c(S)n1", "atom": "N", "deprotonation_enthalpy_kcal_per_mol": 324.3}
{"ion_formed": "O=C([O-])c1c[nH]c(S)n1", "atom": "O", "deprotonation_enthalpy_kcal_per_mol": 345.6}